# Geometry (computed, gas phase, Å, at the energy minimum)

11
C3H6BrN
C -0.526 -0.198 0.837
C 0.976 -0.089 0.496
H 1.393 -1.044 0.172
H -1.555 0.981 -0.854
H 1.627 0.380 1.228
C -0.755 0.299 -0.594
Br -1.075 -1.252 -1.825
N 0.584 0.793 -0.622
H -0.925 -1.173 1.091
H 1.093 0.755 -1.493
H -0.837 0.548 1.564

Structure: Br[C@H]1CCN1

13
C5H7N
N -0.738 -1.054 0.510
C 0.885 -0.310 -1.206
C 0.261 0.744 0.993
C 0.626 -0.544 0.214
H 0.567 0.673 2.033
C 1.068 -0.124 -2.384
H 1.236 0.039 -3.419
H -1.648 0.821 -0.081
H -1.877 0.408 1.636
H -1.184 -1.506 -0.278
C -1.205 0.327 0.786
H 0.589 1.684 0.562
H 1.420 -1.160 0.635

Structure: C#C[C@H]1CCN1

11
C3H7N
H -1.390 0.580 -0.897
H -1.470 -0.979 0.912
C 0.382 0.047 0.984
H -0.091 0.878 1.516
H 0.911 1.489 -0.675
H 1.157 -0.389 1.611
N -0.583 -0.930 0.429
H -0.649 -0.802 -1.739
C 0.752 0.437 -0.459
C -0.604 -0.179 -0.848
H 1.585 -0.152 -0.833

Structure: C1CNC1